Deprotonation enthalpies of CC(C)C1CCCC([N+](=O)[O-])O1, computed (isolated molecules, 298.15 K, from a machine-learned potential, ±0.5 kcal/mol):

ion formed,atom,deprotonation enthalpy (kcal/mol)
CC(C)C1CCC[C-]([N+](=O)[O-])O1,C,359.1